Isomers, computed (gas phase, 298.15 K)

**C12H21F3N2O3S (±0.04 eV)**

isomer: enthalpy above the lowest of these (eV)
- CCN[C@@]1(CO)CCS[C@@H](C(F)(F)F)[C@H](O)[C@@H]1NC(C)=O: 0.000
- CO[C@@H]1[C@@H](NO)CCC[C@]1(OC(F)(F)F)S[C@H]1CCNC1: 2.429

**C9H15NO (±0.009 eV)**

- C=CC/C=C/CO[C@@H](N)C=C: 0.000
- C=CC/C=C\CO[C@@H](N)C=C: 0.047

**C6H7FN4O (±0.02 eV)**

- NC(=O)NCc1nccnc1F: 0.000
- NC(=O)[C@@H](CF)c1cncnn1: 1.379